Tautomers, calculated (gas phase, 298.15 K, machine-learned potential, ±2 kJ/mol)

tautomer A: tautomer B; ΔH (A to B) (kJ/mol); ΔG (A to B) (kJ/mol)
O=C=CC=Cc1ccccc1: OC#CC=Cc1ccccc1; 131; 125
C=CC=CC=CCC(=O)O: C=CCC=CC=CC(=O)O; 12; 12
C=CC=CC=CCC(=O)O: C=CC=CC=CC=C(O)O; 80; 80
C=CC=CC=C[N+](=O)[O-]: C=CC=CC=C=[N+]([O-])O; 176; 174
C=CC=CC=Cc1ccc(N)cc1: C=CC=CCC=C1C=CC(=N)C=C1; 102; 103
CC#CC=CC=CC=Cc1ccc(N)cc1: CC#CC=CC=CCC=C1C=CC(=N)C=C1; 98; 101